Geometry and vibrations (calculated, gas phase, Å, at the energy minimum)

CCCO (1-propanol), C3H8O

Frequencies (harmonic, cm-1): 140, 226, 247, 326, 478, 777, 880, 930, 993, 1084, 1128, 1171, 1251, 1278, 1330, 1385, 1418, 1457, 1486, 1504, 1518, 1529, 2999, 3035, 3041, 3049, 3085, 3113, 3135, 3865
Zero-point energy: 286.3 kJ/mol
Entropy at 298.15 K (vibrations below 60 cm^-1 counted as 60): 301.4 J/(mol K)
Rotational constants (GHz): 14.422, 5.210, 4.386

12
C3H8O
C -0.240 0.176 1.411
H 0.678 -0.285 1.778
H 1.253 1.271 -1.879
O 0.580 1.149 -1.209
H -0.838 -1.497 0.186
C 0.410 -0.246 -0.989
H -1.575 0.028 -0.277
C -0.648 -0.428 0.075
H 1.351 -0.696 -0.655
H -1.013 0.027 2.163
H -0.062 1.244 1.310
H 0.104 -0.743 -1.914

C#CCCC(=O)N(C)CCc1ccccc1, C14H17NO

Frequencies (harmonic, cm-1): 16, 42, 46, 71, 80, 87, 114, 127, 137, 188, 234, 260, 310, 334, 352, 371, 413, 420, 477, 502, 522, 573, 599, 629, 634, 640, 648, 714, 764, 777, 795, 798, 864, 899, 929, 955, 967, 990, 1006, 1017, 1019, 1038, 1043, 1050, 1081, 1103, 1143, 1147, 1172, 1190, 1198, 1207, 1233, 1243, 1287, 1323, 1325, 1336, 1357, 1370, 1389, 1396, 1453, 1467, 1471, 1483, 1485, 1495, 1500, 1506, 1533, 1534, 1631, 1653, 1711, 2176, 3030, 3044, 3051, 3062, 3073, 3085, 3110, 3112, 3117, 3124, 3144, 3163, 3167, 3185, 3193, 3207, 3466
Zero-point energy: 732.0 kJ/mol
Entropy at 298.15 K (vibrations below 60 cm^-1 counted as 60): 540.2 J/(mol K)
Rotational constants (GHz): 0.845, 0.309, 0.261

33
C14H17NO
H 1.191 3.279 -0.343
C -0.692 2.246 -0.211
H 1.618 -0.868 -1.958
C -0.514 -1.052 -2.066
H -1.263 -1.842 -2.023
H -0.040 3.919 -1.395
H -1.282 -0.636 0.836
C 0.129 3.516 -0.398
H 1.046 -2.492 -2.341
C 0.868 -1.617 -1.712
C 1.546 -1.388 2.016
H -0.021 -4.388 1.934
H -0.530 1.837 0.789
H -2.493 0.486 0.182
H -0.036 -3.870 -0.478
H -0.763 6.045 2.192
H -2.455 -1.183 -0.365
C -0.324 1.203 -1.248
C 1.538 -1.100 0.655
O 0.506 1.432 -2.119
C 0.979 -2.569 2.483
C -0.509 5.325 1.455
C 0.965 -1.985 -0.259
C 0.414 -3.464 1.579
H -1.756 2.478 -0.279
H 1.996 -0.692 2.711
C -1.835 -0.344 -0.059
N -0.955 0.003 -1.163
H 1.977 -0.179 0.292
H 0.985 -2.795 3.540
C 0.408 -3.171 0.220
H -0.486 -0.652 -3.078
C -0.209 4.519 0.610

CC(=O)CCC[C@@H](Cl)CC(=O)O, C8H13ClO3

Frequencies (harmonic, cm-1): 14, 37, 38, 63, 83, 98, 110, 118, 167, 214, 248, 292, 344, 403, 434, 472, 525, 537, 606, 619, 662, 713, 745, 835, 839, 900, 905, 955, 971, 1044, 1080, 1088, 1114, 1141, 1161, 1175, 1191, 1227, 1259, 1291, 1305, 1327, 1344, 1356, 1392, 1406, 1422, 1430, 1461, 1465, 1476, 1479, 1487, 1506, 1776, 1814, 3018, 3025, 3045, 3052, 3059, 3066, 3071, 3105, 3112, 3114, 3119, 3164, 3767
Zero-point energy: 537.6 kJ/mol
Entropy at 298.15 K (vibrations below 60 cm^-1 counted as 60): 508.6 J/(mol K)
Rotational constants (GHz): 1.200, 0.318, 0.268

25
C8H13ClO3
O 0.666 3.485 -1.012
C -0.197 0.980 -0.151
H 2.836 2.236 -2.822
H -1.123 1.532 -0.305
H 0.483 -4.351 2.863
H -1.846 -2.737 0.912
H 2.093 3.837 -3.056
O -0.350 -4.058 2.472
Cl -3.006 -0.012 1.091
C 1.896 2.778 -2.924
O 0.734 -2.104 2.630
C -1.361 -0.682 1.380
C -0.252 -2.723 2.323
H 0.212 0.691 -2.258
C -1.521 -2.140 1.765
C 1.043 2.562 -1.699
H 0.438 -1.016 0.320
H 1.390 2.382 -3.805
C 0.688 1.127 -1.375
H 0.296 1.438 0.707
H -0.959 -0.118 2.218
H -2.290 -2.250 2.531
H -0.997 -0.950 -0.705
C -0.499 -0.480 0.148
H 1.627 0.576 -1.249

COC(=O)c1cc(C(C)=O)n(/C(=C/c2nnns2)C(=O)O)n1, C11H9N5O5S

Frequencies (harmonic, cm-1): 22, 33, 42, 52, 61, 79, 99, 105, 113, 132, 147, 151, 157, 167, 181, 216, 246, 289, 317, 329, 338, 358, 377, 418, 471, 513, 555, 578, 587, 594, 617, 642, 653, 660, 678, 691, 715, 761, 787, 791, 801, 818, 857, 935, 948, 963, 976, 1002, 1049, 1051, 1074, 1104, 1141, 1185, 1186, 1220, 1231, 1249, 1276, 1288, 1315, 1333, 1379, 1400, 1414, 1455, 1459, 1475, 1480, 1484, 1495, 1496, 1509, 1576, 1696, 1740, 1794, 1812, 3050, 3068, 3122, 3152, 3170, 3184, 3191, 3281, 3771
Zero-point energy: 552.5 kJ/mol
Entropy at 298.15 K (vibrations below 60 cm^-1 counted as 60): 630.3 J/(mol K)
Rotational constants (GHz): 0.426, 0.146, 0.120

31
C11H9N5O5S
H 4.688 -0.799 3.818
C 4.193 -1.491 3.148
N -2.975 -1.595 -5.441
H 3.797 -2.342 3.695
C -0.075 1.027 0.609
C 1.004 0.728 1.412
C -0.397 3.450 1.269
N 0.516 -1.097 0.163
C 2.406 -1.448 1.655
H 4.878 -1.846 2.383
C -2.740 -0.180 -0.689
H -0.475 3.201 2.326
H 0.645 3.696 1.063
N -1.717 -1.802 -5.607
H 0.150 -0.799 -2.469
O -1.737 2.351 -0.374
S -3.313 -1.006 -3.926
N -0.947 -1.508 -4.544
N -0.332 -0.104 -0.121
C -1.329 -0.309 -1.112
O 2.618 -2.592 1.361
O -2.879 -0.150 0.641
C -1.660 -1.061 -3.522
C -0.918 -0.701 -2.328
H -1.030 4.301 1.040
H 1.497 1.370 2.119
O -3.670 -0.158 -1.456
O 3.124 -0.747 2.550
C 1.329 -0.601 1.095
C -0.826 2.281 0.428
H -3.826 -0.070 0.812